Computed proton affinity by substituent (gas phase, 298.15 K, ±0.5 kcal/mol)

substituent	molecule	product	proton affinity (kcal/mol)
methoxymethyl	COCCC(=O)SCC1CC1	COCCC(=[OH+])SCC1CC1	215.9
2-furyl	O=C(Cc1ccco1)SCC1CC1	[OH+]=C(Cc1ccco1)SCC1CC1	208.6
methylthio	CSCC(=O)SCC1CC1	CSCC(=[OH+])SCC1CC1	208.2
amino	NCC(=O)SCC1CC1	NCC(=[OH+])SCC1CC1	213.6
methyl	CCC(=O)SCC1CC1	CCC(=[OH+])SCC1CC1	203.6